Conformers, computed (isolated molecules, atoms numbered as in the SMILES, hydrogens last, ±0.004 eV)

**O=C(O)[C@@]12CCC[C@H]1[C@H](F)NC2**

conformer: shape, ΔE (eV)
1: O1-C2-O3-H13 -180°; O1-C2-C4-C5 -5°; hydrogen bond O3-H···N11 1.77 Å, 0.000
2: O1-C2-O3-H13 -1°; O1-C2-C4-C5 -102°, 0.021
3: O1-C2-O3-H13 2°; O1-C2-C4-C5 71°, 0.071
4: O1-C2-O3-H13 179°; O1-C2-C4-C5 -122°, 0.218
5: O1-C2-O3-H13 180°; O1-C2-C4-C5 -106°, 0.242

**O=C(O)[C@@]12CCC[C@@H]1C[C@H](COC1CCCCCC1)S2**

1: O1-C2-O3-H21 -3°; O1-C2-C4-C5 -133°; C9-C10-C11-O12 63°; C10-C11-O12-C13 -180°; C11-O12-C13-C14 -80°, 0.000
2: O1-C2-O3-H21 -3°; O1-C2-C4-C5 -137°; C9-C10-C11-O12 178°; C10-C11-O12-C13 166°; C11-O12-C13-C14 153°, 0.067
3: O1-C2-O3-H21 -3°; O1-C2-C4-C5 -136°; C9-C10-C11-O12 179°; C10-C11-O12-C13 171°; C11-O12-C13-C14 154°, 0.068
4: O1-C2-O3-H21 -2°; O1-C2-C4-C5 -127°; C9-C10-C11-O12 65°; C10-C11-O12-C13 88°; C11-O12-C13-C14 83°, 0.085
5: O1-C2-O3-H21 3°; O1-C2-C4-C5 22°; C9-C10-C11-O12 58°; C10-C11-O12-C13 179°; C11-O12-C13-C14 156°, 0.095

**O=C(O)[C@@]12CCC[C@H]1C[C@@H](COC1CCCCCC1)S2**

1: O1-C2-O3-H21 176°; O1-C2-C4-C5 -13°; C9-C10-C11-O12 57°; C10-C11-O12-C13 161°; C11-O12-C13-C14 63°; hydrogen bond O3-H···O12 1.84 Å, 0.000
2: O1-C2-O3-H21 -3°; O1-C2-C4-C5 -131°; C9-C10-C11-O12 -64°; C10-C11-O12-C13 168°; C11-O12-C13-C14 64°, 0.052
3: O1-C2-O3-H21 -3°; O1-C2-C4-C5 -132°; C9-C10-C11-O12 -176°; C10-C11-O12-C13 -161°; C11-O12-C13-C14 -152°, 0.054
4: O1-C2-O3-H21 -4°; O1-C2-C4-C5 -107°; C9-C10-C11-O12 58°; C10-C11-O12-C13 -173°; C11-O12-C13-C14 169°, 0.060
5: O1-C2-O3-H21 177°; O1-C2-C4-C5 -47°; C9-C10-C11-O12 179°; C10-C11-O12-C13 -173°; C11-O12-C13-C14 -161°, 0.094

**O=C(O)[C@@]12CCC[C@H]1C[C@H](COC1CCCCCC1)S2**

1: O1-C2-O3-H21 -3°; O1-C2-C4-C5 -125°; C9-C10-C11-O12 68°; C10-C11-O12-C13 174°; C11-O12-C13-C14 153°, 0.000
2: O1-C2-O3-H21 -3°; O1-C2-C4-C5 -125°; C9-C10-C11-O12 69°; C10-C11-O12-C13 166°; C11-O12-C13-C14 -166°, 0.009
3: O1-C2-O3-H21 -3°; O1-C2-C4-C5 -129°; C9-C10-C11-O12 -51°; C10-C11-O12-C13 -164°; C11-O12-C13-C14 -71°, 0.023
4: O1-C2-O3-H21 -3°; O1-C2-C4-C5 -127°; C9-C10-C11-O12 66°; C10-C11-O12-C13 85°; C11-O12-C13-C14 88°, 0.034
5: O1-C2-O3-H21 1°; O1-C2-C4-C5 7°; C9-C10-C11-O12 -52°; C10-C11-O12-C13 178°; C11-O12-C13-C14 152°, 0.052

**O=C(O)[C@@]12CCC[C@@H]3SCC[C@@]31OCNC2**

1: O1-C2-O3-H17 174°; O1-C2-C4-C5 38°; C2 on C4 axial; C16 on C4 equatorial; S9 on C8 equatorial; C11 on C12 axial; O13 on C12 equatorial; C2 on C4 axial; C5 on C4 equatorial; C11 on C12 axial; C8 on C12 equatorial; hydrogen bond O3-H···O13 1.71 Å, 0.000
2: O1-C2-O3-H17 1°; O1-C2-C4-C5 -94°; C2 on C4 axial; C16 on C4 equatorial; S9 on C8 equatorial; C11 on C12 axial; O13 on C12 equatorial; C2 on C4 axial; C5 on C4 equatorial; C11 on C12 axial; C8 on C12 equatorial, 0.096
3: O1-C2-O3-H17 2°; O1-C2-C4-C5 96°; C2 on C4 axial; C16 on C4 equatorial; S9 on C8 equatorial; C11 on C12 axial; O13 on C12 equatorial; C2 on C4 axial; C5 on C4 equatorial; C11 on C12 axial; C8 on C12 equatorial, 0.109
4: O1-C2-O3-H17 168°; O1-C2-C4-C5 41°; C2 on C4 axial; C16 on C4 equatorial; S9 on C8 equatorial; C11 on C12 axial; O13 on C12 equatorial; C2 on C4 axial; C5 on C4 equatorial; C11 on C12 axial; C8 on C12 equatorial; hydrogen bond O3-H···O13 1.77 Å, 0.171
5: O1-C2-O3-H17 -3°; O1-C2-C4-C5 -105°; C2 on C4 axial; C16 on C4 equatorial; S9 on C8 equatorial; C11 on C12 axial; O13 on C12 equatorial; C2 on C4 axial; C5 on C4 equatorial; C11 on C12 axial; C8 on C12 equatorial, 0.234

**O=C(O)[C@@]12CCC[C@@H]3SCC[C@]31OCNC2**

1: O1-C2-O3-H17 1°; O1-C2-C4-C5 -108°; C2 on C4 axial; C16 on C4 equatorial; S9 on C8 equatorial; C11 on C12 equatorial; O13 on C12 axial; C2 on C4 equatorial; C5 on C4 axial; C11 on C12 axial; C8 on C12 equatorial, 0.000
2: O1-C2-O3-H17 0°; O1-C2-C4-C5 142°; C2 on C4 axial; C16 on C4 equatorial; S9 on C8 equatorial; C11 on C12 equatorial; O13 on C12 axial; C2 on C4 equatorial; C5 on C4 axial; C11 on C12 axial; C8 on C12 equatorial, 0.023
3: O1-C2-O3-H17 0°; O1-C2-C4-C5 141°, 0.086
4: O1-C2-O3-H17 -176°; O1-C2-C4-C5 -23°; hydrogen bond O3-H···N15 1.86 Å, 0.166
5: O1-C2-O3-H17 1°; O1-C2-C4-C5 127°, 0.208